Computed conformers (gas phase, atoms numbered as in the SMILES, hydrogens last, ±0.4 kJ/mol)

**CO[C@H]1NCCC[C@@]1(C(F)F)[C@@H](O)C(C)C**

conformer: shape, ΔE (kJ/mol)
1: C1-O2-C3-N4 66°; C7-C8-C9-F10 73°; C7-C8-C12-O13 53°; C8-C12-O13-H30 50°; C8-C12-C14-C15 -78°; O2 on C3 axial; C9 on C8 axial; C12 on C8 equatorial; hydrogen bond O13-H···O2 1.89 Å, 0.0
2: C1-O2-C3-N4 78°; C7-C8-C9-F10 53°; C7-C8-C12-O13 164°; C8-C12-O13-H30 69°; C8-C12-C14-C15 -93°; O2 on C3 axial; C9 on C8 axial; C12 on C8 equatorial, 4.0
3: C1-O2-C3-N4 84°; C7-C8-C9-F10 52°; C7-C8-C12-O13 158°; C8-C12-O13-H30 71°; C8-C12-C14-C15 180°; O2 on C3 axial; C9 on C8 axial; C12 on C8 equatorial, 6.9
4: C1-O2-C3-N4 66°; C7-C8-C9-F10 73°; C7-C8-C12-O13 55°; C8-C12-O13-H30 49°; C8-C12-C14-C15 -50°; O2 on C3 axial; C9 on C8 axial; C12 on C8 equatorial; hydrogen bond O13-H···O2 1.84 Å, 15.0

**CO[C@H]1NCCC[C@]1(O)OCc1ccccc1**

1: C1-O2-C3-N4 69°; C7-C8-O9-H29 172°; C7-C8-O10-C11 79°; C8-O10-C11-C12 92°; O10-C11-C12-C13 21°; O2 on C3 equatorial; O9 on C8 axial; O10 on C8 equatorial, 0.0
2: C1-O2-C3-N4 131°; C7-C8-O9-H29 166°; C7-C8-O10-C11 59°; C8-O10-C11-C12 160°; O10-C11-C12-C13 -79°; O2 on C3 equatorial; O9 on C8 axial; O10 on C8 equatorial; hydrogen bond O9-H···O2 2.11 Å, 4.5
3: C1-O2-C3-N4 147°; C7-C8-O9-H29 154°; C7-C8-O10-C11 60°; C8-O10-C11-C12 158°; O10-C11-C12-C13 -77°; O2 on C3 equatorial; O9 on C8 axial; O10 on C8 equatorial; hydrogen bond O9-H···O2 2.13 Å, 5.0
4: C1-O2-C3-N4 69°; C7-C8-O9-H29 -59°; C7-C8-O10-C11 156°; C8-O10-C11-C12 -87°; O10-C11-C12-C13 -37°; O2 on C3 equatorial; O9 on C8 axial; O10 on C8 equatorial, 11.1
5: C1-O2-C3-N4 66°; C7-C8-O9-H29 -48°; C7-C8-O10-C11 179°; C8-O10-C11-C12 -157°; O10-C11-C12-C13 77°; O2 on C3 axial; O9 on C8 equatorial; O10 on C8 axial, 13.8